**Computed bonds broken and formed (gas phase, 298.15 K, bond dissociation enthalpies in kJ/mol, ±2 kJ/mol)**

N=C(C[SiH3])OCB(O)O + hydrogen fluoride (F) → FC[SiH3] + N=COCB(O)O: ΔH 106 kJ/mol
  broken: C-C in N=C(C[SiH3])OCB(O)O 393, F-H in hydrogen fluoride (F) 570
  formed: C-F in FC[SiH3] 434, C-H in N=COCB(O)O 423

N=C(Cc1ccc(C(F)(F)F)cc1)OCS + hydrogen chloride (Cl) → N=C(Cc1ccc(C(F)(F)F)cc1)OC(S)Cl + hydrogen ([H][H]): ΔH 79 kJ/mol
  broken: C-H in N=C(Cc1ccc(C(F)(F)F)cc1)OCS 408, Cl-H in hydrogen chloride (Cl) 431
  formed: C-Cl in N=C(Cc1ccc(C(F)(F)F)cc1)OC(S)Cl 325, H-H in hydrogen ([H][H]) 435

N=C(Cc1ccc(Cl)cc1)OCN + hydrogen ([H][H]) → chlorobenzene (Clc1ccccc1) + CC(=N)OCN: ΔH -39 kJ/mol
  broken: C-C in N=C(Cc1ccc(Cl)cc1)OCN 404, H-H in hydrogen ([H][H]) 435
  formed: C-H in chlorobenzene (Clc1ccccc1) 475, C-H in CC(=N)OCN 403